**Calculated conformers (gas phase, atoms numbered as in the SMILES, hydrogens last, ±0.1 kcal/mol)**

**O=C[C@@H](O)[C@H](O)CCl**

conformer,shape,ΔE (kcal/mol)
1,O1-C2-C3-O4 5°; C2-C3-O4-H11 -10°; C2-C3-C5-O6 -65°; C3-C5-O6-H13 -45°; C3-C5-C7-Cl8 -67°; hydrogen bond O4-H···O1 2.03 Å; hydrogen bond O6-H···O4 2.24 Å,0.00
2,O1-C2-C3-O4 2°; C2-C3-O4-H11 -5°; C2-C3-C5-O6 61°; C3-C5-O6-H13 -178°; C3-C5-C7-Cl8 -179°; hydrogen bond O4-H···O1 2.03 Å,1.25
3,O1-C2-C3-O4 6°; C2-C3-O4-H11 -9°; C2-C3-C5-O6 -59°; C3-C5-O6-H13 -55°; C3-C5-C7-Cl8 -175°; hydrogen bond O4-H···O1 2.03 Å,2.16
4,O1-C2-C3-O4 -124°; C2-C3-O4-H11 78°; C2-C3-C5-O6 -65°; C3-C5-O6-H13 75°; C3-C5-C7-Cl8 -67°; hydrogen bond O4-H···O6 2.28 Å; hydrogen bond O6-H···O1 2.25 Å,2.58
5,O1-C2-C3-O4 177°; C2-C3-O4-H11 166°; C2-C3-C5-O6 -170°; C3-C5-O6-H13 -179°; C3-C5-C7-Cl8 178°; hydrogen bond O4-H···O6 2.12 Å,2.84

**O=C[C@@H](O)[C@@H](O)F**

conformer,shape,ΔE (kcal/mol)
1,O1-C2-C3-O4 1°; C2-C3-O4-H10 6°; C2-C3-C5-O6 -164°; C3-C5-O6-H12 40°; hydrogen bond O4-H···O1 2.04 Å; hydrogen bond O6-H···O4 2.11 Å,0.00
2,O1-C2-C3-O4 3°; C2-C3-O4-H10 3°; C2-C3-C5-O6 -47°; C3-C5-O6-H12 -164°; hydrogen bond O4-H···O1 2.04 Å,1.52
3,O1-C2-C3-O4 0°; C2-C3-O4-H10 -2°; C2-C3-C5-O6 54°; C3-C5-O6-H12 -178°; hydrogen bond O4-H···O1 2.03 Å,2.21
4,O1-C2-C3-O4 7°; C2-C3-O4-H10 -10°; C2-C3-C5-O6 -60°; C3-C5-O6-H12 -48°; hydrogen bond O4-H···O1 2.02 Å,2.99

**O=C[C@@H](O)C(O)O**

conformer,shape,ΔE (kcal/mol)
1,O1-C2-C3-O4 5°; C2-C3-O4-H10 -7°; C2-C3-C5-O6 -54°; C3-C5-O6-H12 -54°; C3-C5-O7-H13 46°; hydrogen bond O4-H···O1 2.03 Å; hydrogen bond O7-H···O4 2.28 Å,0.00
2,O1-C2-C3-O4 -168°; C2-C3-O4-H10 80°; C2-C3-C5-O6 59°; C3-C5-O6-H12 -45°; C3-C5-O7-H13 -179°; hydrogen bond O4-H···O7 2.23 Å; hydrogen bond O6-H···O1 1.96 Å,0.10
3,O1-C2-C3-O4 -1°; C2-C3-O4-H10 2°; C2-C3-C5-O6 -174°; C3-C5-O6-H12 42°; C3-C5-O7-H13 84°; hydrogen bond O4-H···O1 2.03 Å; hydrogen bond O6-H···O4 2.19 Å,0.98
4,O1-C2-C3-O4 175°; C2-C3-O4-H10 -178°; C2-C3-C5-O6 -63°; C3-C5-O6-H12 -46°; C3-C5-O7-H13 172°; hydrogen bond O6-H···O4 2.30 Å,1.08
5,O1-C2-C3-O4 -148°; C2-C3-O4-H10 84°; C2-C3-C5-O6 60°; C3-C5-O6-H12 -47°; C3-C5-O7-H13 83°; hydrogen bond O4-H···O7 2.25 Å; hydrogen bond O6-H···O1 1.99 Å,2.11